Vibrations, computed (gas phase, harmonic)

CN[C@@H]1CCS[C@@H]1OC(=O)c1nc2c(s1)CCC[C@H](C(C)(C)C)C2, C18H28N2O2S2:

Harmonic vibrations (cm^-1): 15, 22, 34, 38, 56, 63, 76, 94, 104, 131, 138, 155, 181, 199, 209, 211, 227, 241, 249, 253, 266, 278, 307, 314, 325, 333, 357, 367, 390, 404, 425, 439, 448, 464, 482, 496, 517, 528, 552, 600, 648, 671, 701, 704, 748, 764, 782, 790, 802, 823, 836, 847, 857, 876, 922, 927, 934, 942, 950, 951, 959, 1000, 1007, 1020, 1022, 1035, 1037, 1042, 1080, 1087, 1098, 1116, 1128, 1139, 1159, 1172, 1181, 1191, 1200, 1212, 1229, 1241, 1254, 1257, 1265, 1277, 1301, 1302, 1316, 1320, 1323, 1347, 1356, 1364, 1371, 1374, 1383, 1388, 1399, 1404, 1406, 1415, 1432, 1460, 1473, 1484, 1484, 1487, 1488, 1490, 1492, 1496, 1502, 1503, 1504, 1507, 1514, 1519, 1529, 1530, 1571, 1769, 2986, 2993, 3016, 3019, 3025, 3026, 3027, 3029, 3030, 3033, 3053, 3069, 3074, 3074, 3085, 3096, 3097, 3100, 3104, 3108, 3109, 3115, 3118, 3123, 3131, 3134, 3140, 3531
Zero-point energy: 1168.3 kJ/mol
Entropy at 298.15 K (vibrations below 60 cm^-1 counted as 60): 698.1 J/(mol K)
Rotational constants (GHz): 0.321, 0.102, 0.084

CN[C@@H]1CCS[C@H]1OC(=O)c1nc2c(s1)CCC[C@@H](C(C)(C)C)C2, C18H28N2O2S2:

Harmonic vibrations (cm^-1): 15, 20, 36, 46, 55, 67, 78, 84, 108, 132, 145, 150, 174, 197, 216, 220, 244, 257, 266, 271, 280, 287, 300, 314, 327, 346, 356, 364, 393, 397, 415, 441, 447, 463, 500, 524, 532, 534, 557, 611, 648, 678, 701, 705, 729, 748, 753, 768, 790, 821, 833, 862, 895, 903, 911, 932, 945, 950, 954, 959, 960, 968, 999, 1001, 1010, 1038, 1041, 1043, 1074, 1086, 1095, 1111, 1124, 1138, 1145, 1162, 1171, 1187, 1189, 1220, 1222, 1234, 1247, 1254, 1262, 1291, 1293, 1302, 1315, 1322, 1326, 1344, 1352, 1353, 1360, 1376, 1380, 1389, 1395, 1401, 1406, 1412, 1433, 1462, 1481, 1483, 1485, 1487, 1492, 1493, 1495, 1502, 1504, 1505, 1511, 1512, 1517, 1522, 1527, 1532, 1570, 1764, 2989, 2992, 3023, 3025, 3025, 3028, 3032, 3044, 3056, 3062, 3065, 3071, 3075, 3080, 3088, 3092, 3094, 3096, 3100, 3110, 3114, 3118, 3122, 3127, 3128, 3132, 3135, 3511
Zero-point energy: 1169.2 kJ/mol
Entropy at 298.15 K (vibrations below 60 cm^-1 counted as 60): 693.9 J/(mol K)
Rotational constants (GHz): 0.355, 0.104, 0.090

CN[C@@H]1CCS[C@H]1OC(=O)c1nc2c(s1)CCC[C@H](C(C)(C)C)C2, C18H28N2O2S2:

Harmonic vibrations (cm^-1): 11, 23, 32, 41, 53, 55, 73, 79, 97, 127, 141, 146, 174, 200, 203, 214, 227, 242, 253, 261, 270, 279, 302, 308, 323, 331, 348, 373, 390, 408, 414, 426, 444, 463, 491, 516, 524, 552, 554, 601, 656, 670, 701, 707, 739, 754, 768, 777, 792, 834, 843, 862, 878, 903, 912, 923, 941, 947, 950, 951, 959, 960, 995, 1001, 1020, 1037, 1040, 1042, 1079, 1081, 1098, 1112, 1126, 1128, 1144, 1170, 1172, 1180, 1190, 1212, 1220, 1250, 1254, 1257, 1265, 1277, 1298, 1301, 1316, 1320, 1326, 1347, 1348, 1358, 1367, 1371, 1380, 1388, 1399, 1404, 1406, 1416, 1432, 1464, 1473, 1480, 1484, 1485, 1487, 1489, 1492, 1496, 1501, 1504, 1506, 1509, 1514, 1519, 1528, 1529, 1570, 1753, 2994, 2998, 3015, 3019, 3025, 3026, 3027, 3029, 3033, 3062, 3072, 3073, 3075, 3084, 3084, 3096, 3097, 3100, 3104, 3109, 3115, 3118, 3123, 3128, 3134, 3137, 3139, 3511
Zero-point energy: 1167.8 kJ/mol
Entropy at 298.15 K (vibrations below 60 cm^-1 counted as 60): 701.8 J/(mol K)
Rotational constants (GHz): 0.367, 0.092, 0.078

C=C(C)/C=C/C=C/C=C\S(C)(=O)=O, C10H14O2S:

Harmonic vibrations (cm^-1): 14, 38, 49, 70, 133, 146, 200, 215, 217, 218, 246, 251, 300, 332, 372, 384, 422, 481, 496, 509, 544, 571, 657, 702, 722, 747, 816, 860, 862, 907, 914, 961, 974, 975, 990, 1000, 1033, 1041, 1068, 1097, 1173, 1184, 1212, 1260, 1320, 1323, 1329, 1350, 1355, 1374, 1403, 1418, 1450, 1459, 1463, 1491, 1506, 1601, 1651, 1661, 1676, 3037, 3057, 3100, 3136, 3139, 3142, 3144, 3148, 3163, 3171, 3172, 3202, 3205, 3239
Zero-point energy: 575.7 kJ/mol
Entropy at 298.15 K (vibrations below 60 cm^-1 counted as 60): 506.5 J/(mol K)
Rotational constants (GHz): 2.092, 0.206, 0.196

O=C([C@@H]1CCCCCSC1)[C@@H]1C[C@]2(F)[C@H]1[C@H]2[N+](=O)[O-], C13H18FNO3S:

Harmonic vibrations (cm^-1): 27, 37, 52, 74, 84, 92, 121, 126, 161, 179, 213, 229, 246, 276, 305, 319, 333, 371, 400, 406, 412, 469, 479, 504, 538, 557, 634, 647, 684, 718, 734, 757, 774, 797, 797, 815, 835, 857, 889, 920, 934, 942, 944, 983, 999, 1018, 1024, 1042, 1045, 1071, 1081, 1088, 1105, 1130, 1140, 1148, 1171, 1191, 1193, 1213, 1224, 1228, 1239, 1266, 1272, 1294, 1306, 1331, 1339, 1345, 1347, 1371, 1383, 1396, 1402, 1404, 1414, 1430, 1468, 1477, 1485, 1491, 1504, 1504, 1507, 1612, 1767, 2973, 3019, 3032, 3038, 3047, 3057, 3060, 3062, 3067, 3075, 3086, 3098, 3101, 3115, 3122, 3154, 3194, 3224
Zero-point energy: 793.5 kJ/mol
Entropy at 298.15 K (vibrations below 60 cm^-1 counted as 60): 570.6 J/(mol K)
Rotational constants (GHz): 0.738, 0.172, 0.155

O=C([C@@H]1CCCCCSC1)[C@H]1C[C@@]2(F)[C@@H]1[C@@H]2[N+](=O)[O-], C13H18FNO3S:

Harmonic vibrations (cm^-1): 28, 34, 52, 74, 84, 97, 120, 134, 160, 180, 210, 230, 247, 283, 306, 322, 333, 371, 398, 409, 419, 473, 479, 499, 539, 558, 636, 653, 688, 718, 737, 757, 776, 797, 799, 805, 841, 862, 898, 910, 935, 944, 946, 980, 999, 1019, 1027, 1035, 1048, 1070, 1082, 1084, 1101, 1137, 1139, 1151, 1177, 1188, 1196, 1211, 1224, 1230, 1237, 1265, 1273, 1297, 1303, 1332, 1342, 1345, 1348, 1369, 1382, 1395, 1402, 1404, 1413, 1430, 1457, 1475, 1488, 1491, 1502, 1503, 1515, 1612, 1763, 2973, 3019, 3031, 3036, 3041, 3047, 3060, 3069, 3072, 3075, 3080, 3085, 3092, 3099, 3130, 3153, 3194, 3225
Zero-point energy: 793.5 kJ/mol
Entropy at 298.15 K (vibrations below 60 cm^-1 counted as 60): 569.5 J/(mol K)
Rotational constants (GHz): 0.766, 0.166, 0.149